Electron affinities of radicals, calculated (isolated molecules, 298.15 K, ±0.5 kcal/mol):

radical,anion,electron affinity (kcal/mol)
[CH2]C(=O)COC(=O)C(N)C(=O)O,[CH2-]C(=O)COC(=O)C(N)C(=O)O,62.6
CC(=O)[CH]OC(=O)C(N)C(=O)O,CC(=O)[CH-]OC(=O)C(N)C(=O)O,60.5
CC(=O)COC(=O)[C](N)C(=O)O,CC(=O)COC(=O)[C-](N)C(=O)O,49.4